# Calculated geometry (gas phase, Å, at the energy minimum)

16
C4H5N3O3S
H -0.515 -2.175 2.813
N 0.700 0.818 0.517
C 1.149 1.850 -0.211
C 0.110 1.160 -2.055
N -0.404 0.089 -1.452
C -0.064 -0.009 -0.178
N 0.894 2.077 -1.489
H -0.496 -0.386 2.743
O -2.166 -1.278 0.684
H -0.743 0.614 -3.605
S -0.748 -1.452 0.658
H 1.781 2.565 0.297
O -0.175 1.345 -3.332
O -0.162 -2.599 0.040
C -0.123 -1.301 2.296
H 0.961 -1.318 2.274
SMILES: CS(=O)(=O)c1ncnc(O)n1

18
C6H5N3O2S2
H -3.832 -0.645 0.238
C 0.901 -0.011 -0.593
N 3.081 0.794 -0.959
N 2.137 0.989 1.215
S -1.624 -1.081 -0.223
C -0.145 -0.223 0.293
O -1.682 -0.929 -1.649
O -1.607 -2.384 0.362
C 2.714 0.335 -2.113
N -0.078 0.153 1.559
C 1.063 0.745 1.952
H 3.357 0.368 -2.981
S 1.124 -0.352 -2.263
H -2.887 0.870 0.120
C 2.054 0.608 -0.060
H 1.104 1.051 2.987
C -2.911 -0.140 0.519
H -2.770 -0.150 1.595
SMILES: CS(=O)(=O)c1ncnc2ncsc12

36
C10H14N8O3S
C 1.295 -4.070 -2.371
C -0.006 4.519 0.091
H -2.268 -2.522 0.353
H 3.018 -1.443 -2.463
H -0.954 4.902 -0.271
H 0.473 0.103 -0.843
H -4.247 3.042 1.619
H 3.406 -0.959 0.691
O -0.200 2.555 -1.613
N 2.719 -0.657 0.017
H 1.501 -2.172 0.879
H 0.115 4.688 1.156
H 0.900 -5.009 -2.717
H 2.464 0.298 0.230
C -1.286 2.124 0.728
C 1.571 -1.524 0.007
N -1.276 -2.358 0.449
N -2.353 2.910 0.830
H -2.326 -0.484 2.535
N -3.406 1.236 2.152
O 0.608 -0.296 2.260
O 1.278 2.264 0.352
H -0.799 -1.751 -1.429
C 0.292 -0.681 -0.102
N 0.966 -3.576 -1.186
C -0.002 -0.041 1.252
N 2.159 -3.314 -3.088
C -3.369 2.417 1.534
C -1.196 0.869 1.309
C -2.320 0.477 2.038
N -0.926 -1.352 -0.505
C 2.373 -2.283 -2.284
S 0.072 2.793 -0.229
N 1.675 -2.423 -1.147
H -0.785 -3.221 0.229
H 0.831 4.939 -0.464
SMILES: CS(=O)(=O)c1ncncc1C(=O)[C@H](NN)[C@H](N)n1cncn1

38
C12H15FN4O4S2
O -2.064 1.585 0.823
H -2.348 -2.139 2.517
N -1.033 3.666 -1.751
H -3.474 3.501 -0.667
C 1.533 2.805 -1.735
H -0.983 -2.038 -0.702
H -3.566 2.567 -2.194
N 2.303 -0.989 1.628
C -0.480 -2.777 -0.068
O -2.177 0.295 -1.287
C -3.534 2.514 -1.111
C -1.618 -1.894 1.750
F 3.995 -2.325 0.809
S -2.145 1.559 -0.614
C 0.907 -2.275 0.293
H -0.396 -3.709 -0.622
H -4.384 1.956 -0.722
N 0.543 0.210 0.503
S -0.178 -1.210 2.628
O 1.889 0.054 -1.340
O -1.300 -3.063 1.057
H 2.245 -4.004 0.476
H -0.150 0.774 0.975
C 1.801 -3.221 1.084
H 1.409 -2.001 -0.635
C 0.937 -1.018 1.175
H 3.245 -2.583 2.625
C 2.875 -2.297 1.642
N 1.268 4.004 -2.246
C 1.048 0.633 -0.679
H -2.022 -1.135 1.076
C -0.010 4.376 -2.223
H 2.559 2.462 -1.766
C -0.734 2.480 -1.229
H 2.483 -0.411 2.434
H -0.247 5.346 -2.637
C 0.561 1.974 -1.173
H 1.241 -3.673 1.902
SMILES: CS(=O)(=O)c1ncncc1C(=O)N[C@]12N[C@H](F)C[C@H]1COCS2

38
C12H15FN4O4S2
C 1.663 -1.396 2.090
C 2.495 -0.481 1.216
C 3.048 -0.968 -0.123
C 0.590 0.425 3.136
H -0.597 2.391 -3.000
N 0.532 0.499 0.101
C -1.255 1.024 -1.493
O -1.335 -1.746 0.295
H 0.175 -0.445 0.102
O -2.487 0.152 1.392
C 1.779 0.807 0.809
H 0.338 0.798 4.125
F 2.498 0.265 -2.105
C -3.262 0.570 -3.220
H -3.902 -2.312 -0.676
H 2.336 -1.585 -0.670
H 2.475 2.214 -0.541
N -2.336 1.447 -3.599
S 1.453 1.795 2.297
H 0.739 -1.724 1.601
H 4.268 0.524 -1.245
H -0.325 0.205 2.583
H 3.972 -1.529 -0.011
C 3.251 0.337 -0.911
C -0.072 1.437 -0.653
H 2.232 -2.283 2.362
C -2.294 0.138 -1.222
C -1.355 1.669 -2.730
O 1.362 -0.736 3.313
S -2.409 -0.783 0.312
H -4.071 0.377 -3.910
C -3.928 -1.656 0.186
O 0.328 2.587 -0.750
H -3.975 -2.222 1.115
H -4.746 -0.947 0.119
N -3.296 -0.092 -2.065
H 3.329 -0.138 1.828
N 2.780 1.380 -0.057
SMILES: CS(=O)(=O)c1ncncc1C(=O)N[C@]12N[C@H](F)C[C@@H]1COCS2